**Conformers of CC(C)(C)c1csc(F)n1 (computed, isolated molecules, atoms numbered as in the SMILES, hydrogens last, from a machine-learned potential, ±0.4 kJ/mol)**

| conformer | shape | energy above the lowest (kJ/mol) |
| --- | --- | --- |
| 1 | C1-C2-C5-C6 0° | 0.00 |
| 2 | C1-C2-C5-C6 -60° | 10.59 |